**Conformers of CN(C)[C@@H]1CCC[C@H](/C=C/C=O)N1, calculated (isolated molecules, atoms numbered as in the SMILES, hydrogens last, ±0.4 kJ/mol)**

conformer,shape,relative energy (kJ/mol)
1,C1-N2-C4-C5 52°; C7-C8-C9-C10 114°; C9-C10-C11-O12 179°; N2 on C4 equatorial; C9 on C8 equatorial,0.0
2,C1-N2-C4-C5 -167°; C7-C8-C9-C10 116°; C9-C10-C11-O12 180°; N2 on C4 equatorial; C9 on C8 equatorial,3.2
3,C1-N2-C4-C5 -49°; C7-C8-C9-C10 4°; C9-C10-C11-O12 -180°; N2 on C4 equatorial; C9 on C8 equatorial,5.2
4,C1-N2-C4-C5 -171°; C7-C8-C9-C10 108°; C9-C10-C11-O12 180°; N2 on C4 equatorial; C9 on C8 equatorial,9.2
5,C1-N2-C4-C5 -168°; C7-C8-C9-C10 9°; C9-C10-C11-O12 -179°; N2 on C4 equatorial; C9 on C8 equatorial,9.9